Computed bond lengths and angles (gas phase, atoms numbered as in the SMILES, hydrogens last):

C=C[C@@H](C#N)N/C=C/S(C)(=O)=O

bond: length (Å)
- C1=C2: 1.330
- C2-C3: 1.505
- C3-C4: 1.480
- C4#N5: 1.156
- C3-N6: 1.445
- N6-C7: 1.367
- C7=C8: 1.343
- C8-S9: 1.737
- S9-C10: 1.766
- S9=O11: 1.436
- S9=O12: 1.433
- C1-H13: 1.079
- C1-H14: 1.081
- C2-H15: 1.082
- C3-H16: 1.094
- N6-H17: 1.005
- C7-H18: 1.082
- C8-H19: 1.080
- C10-H20: 1.088
- C10-H21: 1.086
- C10-H22: 1.086

angle: value (degrees)
- C1-C2-C3: 124.9
- C2-C3-C4: 112.0
- C2-C3-N6: 109.6
- C4-C3-N6: 111.9
- C3-C4-N5: 179.0
- C3-N6-C7: 121.3
- N6-C7-C8: 126.2
- C7-C8-S9: 118.5
- C8-S9-C10: 103.9
- C8-S9-O11: 108.3
- C8-S9-O12: 108.2
- C10-S9-O11: 107.6
- C10-S9-O12: 107.3
- O11-S9-O12: 120.3

C=C[C@@H](C#N)N/C=C/[SiH3]

bond: length (Å)
- C1=C2: 1.330
- C2-C3: 1.505
- C3-C4: 1.480
- C4#N5: 1.156
- C3-N6: 1.444
- N6-C7: 1.385
- C7=C8: 1.344
- C8-Si9: 1.842
- C1-H10: 1.080
- C1-H11: 1.082
- C2-H12: 1.082
- C3-H13: 1.093
- N6-H14: 1.007
- C7-H15: 1.084
- C8-H16: 1.085
- Si9-H17: 1.478
- Si9-H18: 1.478
- Si9-H19: 1.477

angle: value (degrees)
- C1-C2-C3: 125.1
- C2-C3-C4: 111.7
- C2-C3-N6: 109.5
- C4-C3-N6: 112.5
- C3-C4-N5: 178.4
- C3-N6-C7: 120.4
- N6-C7-C8: 127.2
- C7-C8-Si9: 120.8

C=C[C@@H](C#N)N/C=C\[SiH3]

bond: length (Å)
- C1=C2: 1.330
- C2-C3: 1.507
- C3-C4: 1.480
- C4#N5: 1.156
- C3-N6: 1.455
- N6-C7: 1.390
- C7=C8: 1.344
- C8-Si9: 1.845
- C1-H10: 1.080
- C1-H11: 1.082
- C2-H12: 1.082
- C3-H13: 1.091
- N6-H14: 1.009
- C7-H15: 1.084
- C8-H16: 1.083
- Si9-H17: 1.483
- Si9-H18: 1.474
- Si9-H19: 1.477

angle: value (degrees)
- C1-C2-C3: 125.3
- C2-C3-C4: 111.6
- C2-C3-N6: 110.9
- C4-C3-N6: 112.5
- C3-C4-N5: 178.4
- C3-N6-C7: 118.1
- N6-C7-C8: 126.0
- C7-C8-Si9: 126.3

C=C[C@@H](C#N)N/C=C/c1ccc([N+](=O)[O-])cc1

bond: length (Å)
- C1=C2: 1.329
- C2-C3: 1.505
- C3-C4: 1.481
- C4#N5: 1.156
- C3-N6: 1.445
- N6-C7: 1.384
- C7=C8: 1.344
- C8-C9: 1.462
- C9:C10: 1.402
- C10:C11: 1.385
- C11:C12: 1.387
- C12-N13: 1.464
- N13=O14: 1.223
- N13-O15: 1.223
- C12:C16: 1.386
- C16:C17: 1.386
- C17:C9: 1.401
- C1-H18: 1.080
- C1-H19: 1.082
- C2-H20: 1.082
- C3-H21: 1.094
- N6-H22: 1.007
- C7-H23: 1.082
- C8-H24: 1.082
- C10-H25: 1.081
- C11-H26: 1.078
- C16-H27: 1.078
- C17-H28: 1.082

angle: value (degrees)
- C1-C2-C3: 125.0
- C2-C3-C4: 111.7
- C2-C3-N6: 109.3
- C4-C3-N6: 112.7
- C3-C4-N5: 179.0
- C3-N6-C7: 120.5
- N6-C7-C8: 126.4
- C7-C8-C9: 123.5
- C8-C9-C10: 122.8
- C8-C9-C17: 118.9
- C10-C9-C17: 118.3
- C9-C10-C11: 121.1
- C10-C11-C12: 118.8
- C11-C12-N13: 119.0

C=C[C@@H](C#N)N/C=C\c1ccc([N+](=O)[O-])cc1

bond: length (Å)
- C1=C2: 1.330
- C2-C3: 1.504
- C3-C4: 1.479
- C4#N5: 1.156
- C3-N6: 1.454
- N6-C7: 1.390
- C7=C8: 1.344
- C8-C9: 1.462
- C9:C10: 1.402
- C10:C11: 1.388
- C11:C12: 1.385
- C12-N13: 1.465
- N13=O14: 1.223
- N13-O15: 1.223
- C12:C16: 1.388
- C16:C17: 1.384
- C17:C9: 1.403
- C1-H18: 1.080
- C1-H19: 1.082
- C2-H20: 1.082
- C3-H21: 1.093
- N6-H22: 1.011
- C7-H23: 1.083
- C8-H24: 1.081
- C10-H25: 1.081
- C11-H26: 1.078
- C16-H27: 1.078
- C17-H28: 1.081

angle: value (degrees)
- C1-C2-C3: 124.9
- C2-C3-C4: 111.9
- C2-C3-N6: 109.6
- C4-C3-N6: 112.3
- C3-C4-N5: 178.2
- C3-N6-C7: 116.9
- N6-C7-C8: 127.4
- C7-C8-C9: 126.9
- C8-C9-C10: 122.7
- C8-C9-C17: 119.0
- C10-C9-C17: 118.3
- C9-C10-C11: 121.1
- C10-C11-C12: 118.7
- C11-C12-N13: 119.0